## Conformers (calculated, gas phase, atoms numbered as in the SMILES, hydrogens last, machine-learned potential, ±0.1 kcal/mol)

### C=CCC(=O)N[C@@]1(S(C)(=O)=O)C[C@H](C)CCCC[C@@]1(C)S(N)(=O)=O

conformer: shape, ΔE (kcal/mol)
1: C1-C2-C3-C4 115°; C2-C3-C4-O5 127°; C3-C4-N6-C7 174°; C4-N6-C7-S8 -71°; N6-C7-S8-C9 82°; hydrogen bond N6-H···O24 2.07 Å, 0.00
2: C1-C2-C3-C4 111°; C2-C3-C4-O5 151°; C3-C4-N6-C7 167°; C4-N6-C7-S8 53°; N6-C7-S8-C9 32°; hydrogen bond N22-H···O5 1.91 Å, 0.28
3: C1-C2-C3-C4 127°; C2-C3-C4-O5 42°; C3-C4-N6-C7 -179°; C4-N6-C7-S8 -75°; N6-C7-S8-C9 79°; hydrogen bond N6-H···O24 2.01 Å, 1.04
4: C1-C2-C3-C4 131°; C2-C3-C4-O5 34°; C3-C4-N6-C7 174°; C4-N6-C7-S8 -87°; N6-C7-S8-C9 -175°; hydrogen bond N6-H···O23 1.96 Å; hydrogen bond N22-H···O11 1.97 Å, 2.03
5: C1-C2-C3-C4 132°; C2-C3-C4-O5 28°; C3-C4-N6-C7 174°; C4-N6-C7-S8 -85°; N6-C7-S8-C9 -171°; hydrogen bond N22-H···O11 2.01 Å, 3.18

### Cc1nnnc2c1O[C@@](N)(S(C)(=O)=O)[C@H]2N

1: O8-C9-N10-H20 66°; O8-C9-S11-C12 44°; C9-C15-N16-H26 -79°, 0.00
2: O8-C9-N10-H20 66°; O8-C9-S11-C12 44°; C9-C15-N16-H26 -78°, 0.06
3: O8-C9-N10-H20 52°; O8-C9-S11-C12 -173°; C9-C15-N16-H26 75°, 0.92
4: O8-C9-N10-H20 55°; O8-C9-S11-C12 41°; C9-C15-N16-H26 -76°, 1.26
5: O8-C9-N10-H20 164°; O8-C9-S11-C12 -43°; C9-C15-N16-H26 -165°, 4.14

### C=C[C@@H](S/C=C/CO)c1ccc(N)cc1

1: C1-C2-C3-S4 2°; C2-C3-S4-C5 81°; C3-S4-C5-C6 113°; C5-C6-C7-O8 111°; C6-C7-O8-H24 -48°, 0.00
2: C1-C2-C3-S4 115°; C2-C3-S4-C5 -60°; C3-S4-C5-C6 -176°; C5-C6-C7-O8 115°; C6-C7-O8-H24 -53°, 0.61
3: C1-C2-C3-S4 111°; C2-C3-S4-C5 172°; C3-S4-C5-C6 149°; C5-C6-C7-O8 -115°; C6-C7-O8-H24 52°, 0.78
4: C1-C2-C3-S4 120°; C2-C3-S4-C5 80°; C3-S4-C5-C6 107°; C5-C6-C7-O8 113°; C6-C7-O8-H24 -47°, 0.81
5: C1-C2-C3-S4 118°; C2-C3-S4-C5 74°; C3-S4-C5-C6 -150°; C5-C6-C7-O8 113°; C6-C7-O8-H24 -53°, 1.40

### C=C[C@@H](S/C=C\CO)c1ccc(N)cc1

1: C1-C2-C3-S4 109°; C2-C3-S4-C5 -179°; C3-S4-C5-C6 -112°; C5-C6-C7-O8 119°; C6-C7-O8-H24 -67°, 0.00
2: C1-C2-C3-S4 117°; C2-C3-S4-C5 66°; C3-S4-C5-C6 103°; C5-C6-C7-O8 -123°; C6-C7-O8-H24 66°, 0.66
3: C1-C2-C3-S4 114°; C2-C3-S4-C5 -60°; C3-S4-C5-C6 157°; C5-C6-C7-O8 -130°; C6-C7-O8-H24 58°, 1.30
4: C1-C2-C3-S4 115°; C2-C3-S4-C5 -62°; C3-S4-C5-C6 -161°; C5-C6-C7-O8 82°; C6-C7-O8-H24 -61°, 1.76
5: C1-C2-C3-S4 -128°; C2-C3-S4-C5 -174°; C3-S4-C5-C6 162°; C5-C6-C7-O8 108°; C6-C7-O8-H24 -55°, 1.79